Computed isomers (isolated molecules, 298.15 K)

C15H23N (±0.011 eV)

isomer	relative enthalpy (eV)
CN(C)[C@@H]1CCC[C@@H](Cc2ccccc2)C1	0.000
CN(C)[C@@H]1CCC[C@H](Cc2ccccc2)C1	0.015

C17H22N2O (±0.013 eV)

isomer	relative enthalpy (eV)
NC(=O)c1ccc2c(c1/C=C/[C@@H]1CCCN1)CCCC2	0.000
NC(=O)c1ccc2c(c1/C=C\[C@@H]1CCCN1)CCCC2	0.032

C9H16O2 (±0.02 eV)

isomer	relative enthalpy (eV)
C=CCC[C@@H](C(=O)O)C(C)C	0.511
C=CCC[C@@H](CC=O)CCO	1.770
CC[C@@H]1C[C@H](C(C)C)C(=O)O1	0.000
C=C(CC)CO/C=C/CCO	2.304
C1CC[C@@H]2COCO[C@H]2CC1	1.144
C=C(C)[C@@](O)(CC1CC1)OC	2.249

C11H14N2 (±0.01 eV)

isomer	relative enthalpy (eV)
C=CC[C@@H]1N[C@@H]1c1ccc(N)cc1	0.000
C=CC[C@@H]1N[C@H]1c1ccc(N)cc1	0.011

C9H10ClNO (±0.01 eV)

isomer	relative enthalpy (eV)
Nc1ccc([C@@H](O)/C=C\Cl)cc1	0.015
Nc1ccc([C@@H](O)/C=C/Cl)cc1	0.000

C6H9NO4 (±0.02 eV)

isomer	relative enthalpy (eV)
CC(=O)NCC(=O)C=C(O)O	0.348
CO[C@@H](O)/C=C/C(=O)C(N)=O	1.687
O=C1NC(=O)[C@@H](CCO)[C@@H]1O	0.345
COC(=O)[C@@H]1C[C@H](N)OC1=O	0.456
CCC(=O)OC(=O)CC(N)=O	0.000
CC[C@@H](O)/C=C/C(=O)[N+](=O)[O-]	4.581

C6H10OSi (±0.008 eV)

isomer	relative enthalpy (eV)
O[C@H]1C=C[C@H]([SiH3])C=C1	0.000
O[C@H]1C=C[C@@H]([SiH3])C=C1	0.007

C14H23N5O3S (±0.014 eV)

isomer	relative enthalpy (eV)
CCNNc1cncc(S(N)(=O)=O)c1C[C@@H]1CCC[C@H]1/C=N\O	0.000
CCNNc1cncc(S(N)(=O)=O)c1C[C@@H]1CCC[C@@H]1/C=N/O	0.137
CCNNc1cncc(S(N)(=O)=O)c1C[C@@H]1CCC[C@H]1/C=N/O	0.016
CCNNc1cncc(S(N)(=O)=O)c1C[C@@H]1CCC[C@@H]1/C=N\O	0.084